Distorted molecules, computed positions (Å), displacements from the relaxed shape (Å), forces (kJ/mol/Å, ±0.9) and work on the way back, half of force times distance (kJ/mol). Atoms in the order of the SMILES, hydrogens last

# OB(O)/C=C\C=C\B(O)O

Positions:
O1 -1.612 2.528 2.666
B2 -1.072 1.657 1.765
O3 -1.208 0.302 2.117
C4 -0.285 2.171 0.543
C5 0.251 1.338 -0.491
C6 0.269 -0.113 -0.510
C7 0.911 -0.780 -1.478
B8 0.871 -2.358 -1.578
O9 1.516 -2.996 -2.638
O10 0.394 -3.230 -0.591
H11 -1.404 3.474 2.457
H12 -1.654 0.195 2.918
H13 -0.278 3.193 0.287
H14 0.744 1.849 -1.267
H15 -0.190 -0.590 0.283
H16 1.400 -0.171 -2.268
H17 1.472 -3.887 -2.634
H18 0.118 -2.605 0.181

Displacements:
O1 -0.018 -0.020 -0.015
B2 -0.021 0.011 -0.040
O3 -0.007 -0.023 0.000
C4 0.020 0.055 0.022
C5 -0.008 -0.020 -0.048
C6 -0.020 -0.019 -0.028
C7 0.048 0.008 0.004
B8 -0.032 -0.014 -0.025
O9 0.045 -0.076 0.010
O10 -0.008 -0.062 -0.008
H11 0.056 0.016 0.034
H12 0.032 -0.027 -0.021
H13 -0.051 0.003 -0.084
H14 0.001 0.002 0.017
H15 -0.002 0.012 -0.065
H16 0.081 0.053 0.022
H17 0.030 -0.009 -0.036
H18 0.094 0.090 0.022

Forces:
O1 19.0 160.6 -21.4
B2 1.3 -106.7 109.5
O3 123.8 133.4 -257.4
C4 65.2 -345.1 -263.0
C5 -138.9 142.9 341.5
C6 96.6 152.5 -108.2
C7 0.7 -55.2 -96.8
B8 125.7 -153.0 -20.5
O9 -48.7 519.0 39.5
O10 -59.4 313.8 138.0
H11 -39.1 -143.7 28.8
H12 -102.1 -10.1 177.4
H13 18.4 115.7 4.2
H14 48.1 36.7 -110.1
H15 -100.4 -90.6 140.9
H16 -31.1 -60.4 49.7
H17 -28.2 -413.1 24.4
H18 49.3 -196.7 -176.1

Work:
O1 1.6
B2 2.8
O3 2.0
C4 11.7
C5 9.1
C6 0.9
C7 0.4
B8 0.7
O9 20.6
O10 10.0
H11 1.8
H12 3.4
H13 0.5
H14 0.9
H15 5.0
H16 2.3
H17 -1.0
H18 8.5

Sum of the work: 81.1 kJ/mol. Energy above the relaxed shape: 80.5 kJ/mol

# C[C@H](C[N+](=O)[O-])OC(=O)Cc1cccs1

Positions:
C1 -2.640 0.905 -0.143
C2 -1.315 1.161 -0.870
C3 -1.403 1.245 -2.415
N4 -1.867 0.010 -3.009
O5 -1.027 -0.852 -3.321
O6 -3.090 -0.233 -3.045
O7 -0.426 0.066 -0.524
C8 0.857 0.231 -0.709
O9 1.347 1.232 -1.113
C10 1.629 -0.988 -0.245
C11 1.694 -1.026 1.267
C12 2.783 -0.729 2.012
C13 2.542 -0.911 3.405
C14 1.221 -1.300 3.631
S15 0.339 -1.475 2.162
H16 -2.480 0.826 0.860
H17 -3.343 1.712 -0.384
H18 -3.107 -0.053 -0.517
H19 -0.859 2.061 -0.559
H20 -0.463 1.493 -2.842
H21 -2.172 2.011 -2.680
H22 2.614 -0.875 -0.648
H23 1.122 -1.851 -0.684
H24 3.719 -0.442 1.601
H25 3.267 -0.724 4.172
H26 0.789 -1.500 4.555

Displacements:
C1 -0.008 -0.004 0.051
C2 0.000 0.011 0.021
C3 0.012 -0.019 -0.006
N4 0.010 0.035 -0.015
O5 -0.011 -0.021 -0.009
O6 -0.007 -0.028 0.039
O7 0.036 0.013 0.013
C8 -0.005 -0.011 0.000
O9 0.006 -0.022 0.034
C10 -0.003 -0.017 0.007
C11 -0.016 0.015 0.022
C12 -0.016 0.028 -0.011
C13 -0.001 0.000 -0.007
C14 -0.041 0.011 -0.030
S15 -0.025 0.021 -0.053
H16 -0.012 -0.032 -0.020
H17 -0.020 -0.010 0.025
H18 -0.023 -0.030 0.008
H19 -0.008 -0.014 -0.011
H20 -0.020 0.019 0.000
H21 -0.021 -0.004 -0.001
H22 -0.024 0.016 0.007
H23 -0.030 0.009 -0.023
H24 -0.028 0.008 -0.007
H25 -0.006 0.013 -0.016
H26 -0.009 0.006 -0.058

Forces:
C1 -55.9 -66.9 -360.3
C2 -41.3 -153.6 -65.3
C3 -146.3 150.5 58.9
N4 -86.7 -296.0 -9.4
O5 -29.2 121.4 16.1
O6 108.4 90.5 0.7
O7 -212.8 -21.9 20.8
C8 87.4 -86.4 70.9
O9 76.4 147.2 -77.9
C10 -69.8 31.6 11.9
C11 7.0 -1.7 -187.8
C12 -11.9 -31.2 94.1
C13 -149.2 -11.7 -37.4
C14 168.5 44.3 -115.4
S15 -6.2 -9.8 99.8
H16 40.1 -7.3 260.1
H17 20.5 -15.3 19.6
H18 52.5 96.1 39.1
H19 47.1 103.5 36.1
H20 71.9 6.4 -21.8
H21 65.7 -51.6 23.0
H22 54.9 -14.5 -17.3
H23 22.8 -10.8 22.7
H24 51.1 18.5 -29.6
H25 7.6 -3.8 24.5
H26 -72.7 -27.5 123.9

Work:
C1 8.8
C2 1.5
C3 2.5
N4 5.5
O5 1.2
O6 1.6
O7 3.8
C8 -0.3
O9 2.7
C10 0.1
C11 2.1
C12 0.9
C13 -0.2
C14 1.5
S15 2.7
H16 2.7
H17 -0.1
H18 1.9
H19 1.1
H20 0.7
H21 0.6
H22 0.8
H23 0.7
H24 0.5
H25 0.2
H26 3.3

Sum of the work: 47.0 kJ/mol. Energy above the relaxed shape: 45.9 kJ/mol